Tree of single atoms of C and F, C8F4, computed:

Start (Å):
F (0.05, 0.03, 0.04); C (0.04, 1.24, -0.03); C (-0.11, 2.53, -0.05); F (0.05, 3.93, 0.04); C (-0.03, 5.21, 0.12); F (0.07, 6.48, 0.02); C (-2.76, 2.85, -0.03); C (-1.42, 2.33, 0.02); F (1.41, 2.38, -0.00); C (2.80, 2.82, 0.02); C (-1.77, 5.15, -0.04); C (1.85, 5.02, 0.01)

Relaxed: 2 C4F2
Energy released: 25.2 eV, ±2%

Heated to 2200 K, 1.5 ps at each temperature: C8F4